# Conformers of O=C(O)CCC(=O)/C=C/Br (computed, gas phase, atoms numbered as in the SMILES, hydrogens last, from a machine-learned potential, ±0.4 kJ/mol)

conformer: shape | ΔE (kJ/mol)
1: O1-C2-O3-H11 -1°; O1-C2-C4-C5 15°; C2-C4-C5-C6 69°; C4-C5-C6-O7 8°; C5-C6-C8-C9 -179° | 0.00
2: O1-C2-O3-H11 1°; O1-C2-C4-C5 -17°; C2-C4-C5-C6 -68°; C4-C5-C6-O7 -7°; C5-C6-C8-C9 -1° | 0.52
3: O1-C2-O3-H11 0°; O1-C2-C4-C5 0°; C2-C4-C5-C6 179°; C4-C5-C6-O7 1°; C5-C6-C8-C9 0° | 2.77
4: O1-C2-O3-H11 0°; O1-C2-C4-C5 -1°; C2-C4-C5-C6 180°; C4-C5-C6-O7 0°; C5-C6-C8-C9 -179° | 2.85